Vibrations (computed, isolated molecules, harmonic)

CN(C)[C@@H]1CSCN(/C=C\OCF)C1, C9H17FN2OS

Harmonic vibrations (cm^-1): 24, 41, 58, 67, 101, 124, 165, 186, 223, 248, 291, 300, 310, 337, 344, 406, 428, 437, 450, 496, 530, 573, 587, 707, 725, 778, 788, 847, 857, 891, 895, 906, 954, 1002, 1036, 1048, 1068, 1085, 1100, 1128, 1138, 1164, 1174, 1181, 1205, 1224, 1258, 1270, 1285, 1300, 1306, 1318, 1330, 1346, 1382, 1392, 1412, 1433, 1446, 1459, 1471, 1474, 1479, 1494, 1502, 1507, 1516, 1521, 1534, 1739, 2931, 2934, 2942, 3036, 3052, 3053, 3060, 3090, 3092, 3122, 3129, 3139, 3149, 3150, 3187, 3189, 3219
Zero-point energy: 166.2 kcal/mol
Entropy at 298.15 K (vibrations below 60 cm^-1 counted as 60): 512.4 J/(mol K)
Rotational constants (GHz): 0.740, 0.444, 0.311

CCNC(=O)C[S@@](C)=O, C5H11NO2S

Harmonic vibrations (cm^-1): 46, 73, 80, 114, 182, 205, 235, 281, 296, 328, 370, 419, 451, 572, 662, 694, 702, 760, 784, 872, 913, 949, 955, 995, 1072, 1099, 1131, 1170, 1190, 1246, 1312, 1340, 1340, 1396, 1416, 1438, 1451, 1475, 1490, 1501, 1514, 1599, 1740, 3040, 3048, 3073, 3075, 3112, 3123, 3137, 3146, 3155, 3162, 3498
Zero-point energy: 103.5 kcal/mol
Entropy at 298.15 K (vibrations below 60 cm^-1 counted as 60): 428.8 J/(mol K)
Rotational constants (GHz): 2.067, 0.953, 0.854

CN(C)c1nccc(-c2ccco2)n1, C10H11N3O

Harmonic vibrations (cm^-1): 54, 62, 88, 101, 116, 127, 129, 216, 253, 277, 319, 397, 443, 459, 563, 572, 607, 631, 698, 729, 757, 807, 822, 829, 849, 893, 900, 933, 989, 1004, 1013, 1031, 1087, 1099, 1111, 1133, 1140, 1172, 1195, 1237, 1250, 1257, 1301, 1325, 1383, 1419, 1444, 1451, 1483, 1491, 1493, 1513, 1515, 1530, 1571, 1590, 1625, 1656, 3008, 3012, 3105, 3108, 3163, 3168, 3172, 3237, 3262, 3279, 3291
Zero-point energy: 125.7 kcal/mol
Entropy at 298.15 K (vibrations below 60 cm^-1 counted as 60): 470.4 J/(mol K)
Rotational constants (GHz): 1.638, 0.409, 0.329

C#CCOc1sc(CS(=O)(=O)NC(C)(C)C)nc1Cl, C11H15ClN2O3S2

Harmonic vibrations (cm^-1): 13, 22, 31, 39, 58, 84, 93, 126, 146, 150, 191, 202, 214, 227, 241, 258, 260, 290, 307, 312, 317, 325, 337, 366, 406, 408, 429, 449, 459, 490, 529, 548, 570, 595, 652, 654, 681, 691, 697, 737, 759, 790, 895, 907, 926, 938, 941, 950, 974, 1009, 1038, 1044, 1065, 1067, 1120, 1177, 1222, 1238, 1248, 1268, 1278, 1285, 1291, 1301, 1380, 1390, 1404, 1406, 1426, 1442, 1447, 1484, 1493, 1494, 1502, 1503, 1514, 1516, 1536, 1571, 2179, 3030, 3036, 3041, 3064, 3083, 3106, 3112, 3122, 3128, 3131, 3137, 3140, 3158, 3459, 3599
Zero-point energy: 160.6 kcal/mol
Entropy at 298.15 K (vibrations below 60 cm^-1 counted as 60): 625.2 J/(mol K)
Rotational constants (GHz): 0.433, 0.200, 0.183

O/N=C/Nc1cccc(Cc2cc3sncc3cn2)c1, C14H12N4OS

Harmonic vibrations (cm^-1): 9, 14, 26, 36, 41, 90, 125, 186, 197, 218, 228, 272, 293, 313, 327, 355, 371, 392, 430, 440, 490, 500, 522, 544, 551, 581, 605, 628, 663, 694, 708, 732, 762, 768, 780, 809, 853, 874, 885, 889, 897, 917, 946, 954, 957, 975, 981, 1010, 1025, 1079, 1110, 1168, 1183, 1189, 1225, 1230, 1240, 1286, 1293, 1301, 1317, 1328, 1330, 1358, 1359, 1402, 1416, 1476, 1484, 1487, 1505, 1509, 1558, 1579, 1633, 1644, 1658, 1724, 3057, 3111, 3164, 3173, 3183, 3183, 3198, 3199, 3201, 3209, 3628, 3858
Zero-point energy: 151.7 kcal/mol
Entropy at 298.15 K (vibrations below 60 cm^-1 counted as 60): 561.8 J/(mol K)
Rotational constants (GHz): 0.441, 0.166, 0.133

O/N=C\Nc1cccc(Cc2cc3sncc3cn2)c1, C14H12N4OS

Harmonic vibrations (cm^-1): 13, 19, 22, 49, 60, 94, 133, 182, 194, 230, 247, 260, 289, 313, 341, 370, 431, 439, 445, 487, 504, 518, 529, 573, 579, 586, 613, 646, 688, 705, 721, 726, 754, 766, 792, 838, 857, 866, 882, 890, 898, 899, 911, 926, 940, 958, 986, 991, 1014, 1079, 1114, 1188, 1195, 1197, 1203, 1230, 1247, 1273, 1300, 1310, 1324, 1336, 1342, 1350, 1356, 1363, 1399, 1450, 1472, 1489, 1501, 1536, 1546, 1579, 1632, 1642, 1663, 1731, 3048, 3090, 3158, 3163, 3181, 3196, 3198, 3205, 3212, 3248, 3631, 3865
Zero-point energy: 152.1 kcal/mol
Entropy at 298.15 K (vibrations below 60 cm^-1 counted as 60): 556.7 J/(mol K)
Rotational constants (GHz): 0.528, 0.139, 0.126